**Computed enthalpies of isomers of C12H18Cl2N6O3S (isolated molecules, 298.15 K, from a machine-learned potential, ±0.015 eV)**

| isomer | enthalpy above the lowest of these (eV) |
| --- | --- |
| CO[C@@H]1[C@@H](S(N)(=O)=O)NC[C@]2(N(C)c3cncc(Cl)n3)NC[C@]12Cl | 0.000 |
| CO[C@@H]1[C@@H](S(N)(=O)=O)NC[C@@]2(N(C)c3cncc(Cl)n3)NC[C@@]12Cl | 0.001 |
| CO[C@@H]1[C@@H](S(N)(=O)=O)NC[C@]2(N(C)c3cncc(Cl)n3)NC[C@@]12Cl | 0.995 |
| CO[C@@H]1[C@H](S(N)(=O)=O)NC[C@@]2(N(C)c3cncc(Cl)n3)NC[C@]12Cl | 1.181 |